# Geometry (computed, gas phase, Å, at the energy minimum)

18
C8H4BrClFNS2
N -3.0106 1.3471 1.0001
F 1.9053 -1.0245 -1.3129
S -2.3024 2.6268 0.2159
C -0.1089 -0.5772 -0.2058
S -0.3148 -2.2522 0.2913
Br 2.6268 1.6280 -2.4061
H 2.0747 -2.5192 0.5727
H -2.6284 -0.6551 1.3353
C -2.2934 0.2620 0.8730
C 0.9626 -0.1487 -0.9642
C 1.2075 -2.5323 1.2244
C 1.1162 1.1820 -1.4004
C 0.1474 2.1204 -1.0899
C -1.0870 0.3887 0.1100
H 1.0990 -3.5195 1.6678
H 1.3065 -1.7927 2.0141
C -0.9566 1.7106 -0.3370
Cl 0.2561 3.7557 -1.5883
SMILES: CSc1c(F)c(Br)c(Cl)c2sncc12

32
C10H16BrFNOPS
C 1.0459 2.3665 1.0322
C 4.0292 3.3688 -0.9052
H -1.3559 -3.6422 3.0040
H -3.0367 -0.6619 -1.0013
C 0.6299 0.4352 0.1435
H 4.3654 3.2781 0.1239
C -3.4187 -2.8617 0.7559
H 4.5818 4.1648 -1.3996
H -1.6854 -0.3728 1.0253
C 1.2580 1.1559 -0.8153
H -1.6798 -1.4180 -1.8546
P -1.5875 -2.7862 0.7493
H -3.7370 -3.7950 1.2129
N 0.1651 -0.8686 0.2368
H -0.1657 -2.3872 2.6330
H 0.5991 -1.4541 -0.4634
H -1.6181 0.2970 -1.4208
H 4.1934 2.4362 -1.4389
C -1.2996 -1.0293 0.2432
H -1.8358 -1.9285 3.0298
C 1.5832 0.7356 -2.2067
H 1.3826 1.5486 -2.9037
C -1.9512 -0.6875 -1.0895
F 0.9728 3.2389 2.0047
H 0.9837 -0.1247 -2.5025
C -1.2120 -2.6709 2.5331
H 2.6349 0.4650 -2.3133
Br -4.3734 -1.4512 1.7271
O 0.4894 1.1806 1.3009
H -3.7984 -2.8227 -0.2607
C 1.5558 2.4488 -0.2166
S 2.2852 3.8426 -0.9633
SMILES: CSc1c(F)oc(N[C@@H](C)[P@@](C)CBr)c1C